# Computed proton affinities (gas phase, 298.15 K, ±0.5 kcal/mol)

## COCSSCCC#N

ion formed,atom,proton affinity (kcal/mol)
C[OH+]CSSCCC#N,O,205.8
COCSSCCC#[NH+],N,192.3
COC[SH+]SCCC#N,S,191.3
COCS[SH+]CCC#N,S,188.7

## CP(C)CSSCC#N

ion formed,atom,proton affinity (kcal/mol)
C[PH+](C)CSSCC#N,P,228.2
CP(C)CSSCC#[NH+],N,194.4
CP(C)C[SH+]SCC#N,S,189.8

## CSCSSCC(F)F

ion formed,atom,proton affinity (kcal/mol)
C[SH+]CSSCC(F)F,S,203.7
CSC[SH+]SCC(F)F,S,191.2
CSCS[SH+]CC(F)F,S,189.8

## dimethyl disulfide, CSSC

ion formed,atom,proton affinity (kcal/mol)
CS[SH+]C,S,191.9

## CSSCB(O)O

ion formed,atom,proton affinity (kcal/mol)
CS[SH+]CB(O)O,S,197.2
C[SH+]SCB(O)O,S,196.8
CSSCB(O)[OH2+],O,186.2

## CSSCBr

ion formed,atom,proton affinity (kcal/mol)
C[SH+]SCBr,S,188.3
CS[SH+]CBr,S,185.4